Vibrations (calculated, isolated molecules, harmonic)

CC[C@H]1CCC[C@@H](C(N)=O)O1, C8H15NO2

Vibrational wavenumbers, cm⁻¹: 40, 85, 121, 124, 150, 222, 241, 265, 287, 330, 377, 394, 458, 477, 519, 539, 591, 631, 728, 777, 850, 854, 896, 915, 937, 982, 1000, 1027, 1066, 1075, 1102, 1128, 1141, 1162, 1175, 1207, 1236, 1283, 1307, 1308, 1327, 1341, 1374, 1379, 1387, 1400, 1410, 1418, 1436, 1477, 1485, 1490, 1502, 1505, 1515, 1606, 1767, 2956, 2995, 3026, 3030, 3038, 3042, 3042, 3078, 3085, 3090, 3115, 3117, 3130, 3606, 3751
Zero-point energy: 603.7 kJ/mol
Entropy at 298.15 K (vibrations below 60 cm^-1 counted as 60): 437.7 J/(mol K)
Rotational constants (GHz): 1.544, 0.823, 0.576

NC[C@]12Cc3ncnnc3[C@H](CCc3cccs3)SC[C@H]1SCS2, C16H20N4S4

Vibrational wavenumbers, cm⁻¹: 16, 19, 32, 48, 61, 66, 105, 107, 116, 153, 156, 178, 190, 212, 223, 241, 250, 268, 291, 294, 308, 331, 357, 381, 416, 419, 429, 449, 481, 501, 528, 554, 573, 576, 609, 628, 656, 672, 691, 705, 707, 716, 736, 753, 764, 769, 786, 812, 833, 837, 843, 862, 870, 879, 898, 902, 913, 940, 971, 994, 1000, 1010, 1058, 1059, 1066, 1074, 1096, 1097, 1108, 1125, 1140, 1143, 1157, 1181, 1190, 1203, 1221, 1223, 1232, 1254, 1263, 1272, 1286, 1292, 1310, 1324, 1330, 1347, 1354, 1363, 1383, 1384, 1398, 1403, 1453, 1454, 1475, 1484, 1486, 1488, 1501, 1502, 1543, 1573, 1580, 1665, 3036, 3039, 3041, 3051, 3055, 3065, 3072, 3080, 3085, 3102, 3108, 3111, 3136, 3157, 3200, 3208, 3222, 3256, 3499, 3591
Zero-point energy: 913.6 kJ/mol
Entropy at 298.15 K (vibrations below 60 cm^-1 counted as 60): 657.4 J/(mol K)
Rotational constants (GHz): 0.257, 0.126, 0.100

NC[C@]12Cc3ncnnc3[C@@H](CCc3cccs3)SC[C@@H]1SCS2, C16H20N4S4

Vibrational wavenumbers, cm⁻¹: 19, 23, 49, 55, 61, 84, 98, 106, 123, 128, 144, 157, 181, 189, 226, 248, 252, 267, 281, 306, 321, 330, 342, 389, 411, 414, 422, 438, 465, 514, 514, 531, 569, 582, 613, 628, 644, 658, 665, 710, 712, 731, 741, 758, 768, 784, 802, 821, 835, 853, 865, 871, 876, 884, 890, 912, 916, 935, 958, 969, 990, 1021, 1046, 1060, 1070, 1083, 1091, 1096, 1102, 1108, 1132, 1145, 1168, 1174, 1203, 1214, 1218, 1220, 1229, 1243, 1264, 1267, 1281, 1294, 1298, 1336, 1344, 1348, 1363, 1376, 1380, 1386, 1396, 1400, 1455, 1461, 1476, 1480, 1486, 1492, 1496, 1500, 1566, 1577, 1583, 1667, 3043, 3051, 3052, 3056, 3059, 3068, 3072, 3087, 3099, 3102, 3106, 3110, 3116, 3133, 3198, 3206, 3219, 3253, 3495, 3588
Zero-point energy: 913.5 kJ/mol
Entropy at 298.15 K (vibrations below 60 cm^-1 counted as 60): 658.1 J/(mol K)
Rotational constants (GHz): 0.274, 0.146, 0.135